Conformers, calculated (gas phase, atoms numbered as in the SMILES, hydrogens last, ±0.4 kJ/mol):

C#C[C@]12CCC[C@@H]1[C@@H](CC(=O)c1nn[nH]n1)[C@H](CCO)CS2

conformer,shape,energy above the lowest (kJ/mol)
1,C7-C8-C9-C10 -152°; C8-C9-C10-O11 -112°; C9-C10-C12-N13 10°; C8-C17-C18-C19 -61°; C17-C18-C19-O20 166°; C2 on C3 axial; C4 on C3 equatorial; C6 on C7 equatorial; C9 on C8 equatorial; C18 on C17 equatorial,0.0
2,C7-C8-C9-C10 -150°; C8-C9-C10-O11 -115°; C9-C10-C12-N13 -158°; C8-C17-C18-C19 -72°; C17-C18-C19-O20 60°; C2 on C3 axial; C4 on C3 equatorial; C6 on C7 equatorial; C9 on C8 equatorial; C18 on C17 equatorial,0.6
3,C7-C8-C9-C10 67°; C8-C9-C10-O11 -80°; C9-C10-C12-N13 -156°; C8-C17-C18-C19 152°; C17-C18-C19-O20 -165°; C2 on C3 axial; C4 on C3 equatorial; C6 on C7 equatorial; C9 on C8 equatorial; C18 on C17 equatorial,2.8
4,C7-C8-C9-C10 67°; C8-C9-C10-O11 -5°; C9-C10-C12-N13 -1°; C8-C17-C18-C19 -175°; C17-C18-C19-O20 -50°; C2 on C3 axial; C4 on C3 equatorial; C6 on C7 equatorial; C9 on C8 equatorial; C18 on C17 equatorial,5.9
5,C7-C8-C9-C10 -149°; C8-C9-C10-O11 32°; C9-C10-C12-N13 4°; C8-C17-C18-C19 179°; C17-C18-C19-O20 -166°; C2 on C3 axial; C4 on C3 equatorial; C6 on C7 equatorial; C9 on C8 equatorial; C18 on C17 equatorial,6.6

C#CCN(C=O)CC#CC

conformer,shape,energy above the lowest (kJ/mol)
1,C2-C3-N4-C5 -123°; C3-N4-C5-O6 3°; C3-N4-C7-C8 64°,0.0
2,C2-C3-N4-C5 -105°; C3-N4-C5-O6 -3°; C3-N4-C7-C8 -84°,10.0

C[Si](C)(C)N(CC#N)c1ncn(B(O)O)n1

conformer,shape,energy above the lowest (kJ/mol)
1,C1-Si2-N5-C6 9°; Si2-N5-C6-C7 88°; Si2-N5-C9-N10 12°; C11-N12-B13-O14 -176°; N12-B13-O14-H29 1°,0.0
2,C1-Si2-N5-C6 16°; Si2-N5-C6-C7 75°; Si2-N5-C9-N10 -175°; C11-N12-B13-O14 -1°; N12-B13-O14-H29 180°; hydrogen bond O15-H···N16 2.29 Å,5.1
3,C1-Si2-N5-C6 16°; Si2-N5-C6-C7 76°; Si2-N5-C9-N10 -173°; C11-N12-B13-O14 179°; N12-B13-O14-H29 0°; hydrogen bond O14-H···N16 2.24 Å,22.1
4,C1-Si2-N5-C6 13°; Si2-N5-C6-C7 80°; Si2-N5-C9-N10 13°; C11-N12-B13-O14 -180°; N12-B13-O14-H29 179°,30.7

O[C@H](c1nnn[nH]1)[C@H]1C[C@H](C(F)(F)F)CCN1CNc1c[nH]cn1

conformer,shape,energy above the lowest (kJ/mol)
1,H25-O1-C2-C3 11°; O1-C2-C3-N4 -15°; O1-C2-C8-C9 52°; C9-C10-C11-F12 176°; C16-N17-C18-N19 153°; hydrogen bond O1-H···N4 2.17 Å; hydrogen bond N7-H···N24 1.87 Å,0.0
2,H25-O1-C2-C3 -16°; O1-C2-C3-N4 10°; O1-C2-C8-C9 -52°; C9-C10-C11-F12 -62°; C16-N17-C18-N19 165°; C2 on C8 axial; C11 on C10 equatorial; C18 on N17 axial; hydrogen bond O1-H···N4 2.06 Å; hydrogen bond N7-H···N24 2.07 Å,0.4
3,H25-O1-C2-C3 146°; O1-C2-C3-N4 175°; O1-C2-C8-C9 -168°; C9-C10-C11-F12 58°; C16-N17-C18-N19 65°; C2 on C8 axial; C11 on C10 equatorial; C18 on N17 axial; hydrogen bond O1-H···N17 1.94 Å,6.2
4,H25-O1-C2-C3 -32°; O1-C2-C3-N4 31°; O1-C2-C8-C9 -72°; C9-C10-C11-F12 59°; C16-N17-C18-N19 -163°; C2 on C8 axial; C11 on C10 equatorial; C18 on N17 equatorial; hydrogen bond O1-H···N4 2.21 Å,11.2
5,H25-O1-C2-C3 148°; O1-C2-C3-N4 170°; O1-C2-C8-C9 -171°; C9-C10-C11-F12 58°; C16-N17-C18-N19 68°; C2 on C8 axial; C11 on C10 equatorial; C18 on N17 axial; hydrogen bond O1-H···N17 1.97 Å,12.2

O[C@H](c1nnn[nH]1)[C@@H]1C[C@H](C(F)(F)F)CCN1CNc1c[nH]cn1

conformer,shape,energy above the lowest (kJ/mol)
1,H25-O1-C2-C3 150°; O1-C2-C3-N4 172°; O1-C2-C8-C9 70°; C9-C10-C11-F12 59°; C16-N17-C18-N19 69°; C2 on C8 equatorial; C11 on C10 equatorial; C18 on N17 equatorial; hydrogen bond O1-H···N17 2.11 Å,0.0
2,H25-O1-C2-C3 -3°; O1-C2-C3-N4 -1°; O1-C2-C8-C9 -55°; C9-C10-C11-F12 -179°; C16-N17-C18-N19 -65°; hydrogen bond O1-H···N4 2.12 Å; hydrogen bond N7-H···N24 2.14 Å,4.9
3,H25-O1-C2-C3 -60°; O1-C2-C3-N4 107°; O1-C2-C8-C9 -160°; C9-C10-C11-F12 -61°; C16-N17-C18-N19 -96°; C2 on C8 equatorial; C11 on C10 equatorial; C18 on N17 equatorial,5.9
4,H25-O1-C2-C3 161°; O1-C2-C3-N4 174°; O1-C2-C8-C9 63°; C9-C10-C11-F12 -66°; C16-N17-C18-N19 65°; hydrogen bond O1-H···N17 2.21 Å,9.3
5,H25-O1-C2-C3 150°; O1-C2-C3-N4 175°; O1-C2-C8-C9 71°; C9-C10-C11-F12 -61°; C16-N17-C18-N19 -67°; C2 on C8 equatorial; C11 on C10 equatorial; C18 on N17 equatorial; hydrogen bond O1-H···N17 2.12 Å,9.5

C(=N/c1ccccn1)/C1CCNCC1

conformer,shape,energy above the lowest (kJ/mol)
1,C1-N2-C3-C4 127°; N2-C1-C9-C10 107°; C1 on C9 equatorial,0.0
2,C1-N2-C3-C4 -123°; N2-C1-C9-C10 129°; C1 on C9 equatorial,0.2
3,C1-N2-C3-C4 117°; N2-C1-C9-C10 -35°; C1 on C9 equatorial,13.6
4,C1-N2-C3-C4 -103°; N2-C1-C9-C10 -7°; C1 on C9 equatorial,16.2